Reaction energies (computed, isolated molecules, 298.15 K, ±2 to 5 kJ/mol):

reaction                                                                                   reaction enthalpy (kJ/mol)  ΔG (kJ/mol)
O=C(Nc1nnnc2ccccc12)C12CCCCCC1COCN2 + ClCl ⇌ O=C(Nc1nnnc2cc(Cl)ccc12)C12CCCCCC1COCN2 + Cl  -91                         -86
COS(=O)(=O)c1cccc([Si](C)(C)C)c1 + ClCl ⇌ COS(=O)(=O)c1cc([Si](C)(C)C)ccc1Cl + Cl          -107                        -104
C#CCC=CCC#CC + [H][H] ⇌ C#CCC=CCC=CC                                                       -160                        -121